# Geometry (computed, gas phase, Å, at the energy minimum)

## C#CC=C=CCC1CC1, C9H10

19
C#CC=C=CCC1CC1 C9H10
H -0.34 0.19 -1.68
H -1.35 -0.74 0.46
C 3.19 -3.39 0.38
H -1.02 2.90 -0.38
H -3.03 1.50 -0.91
C -2.17 1.41 -1.56
H -1.60 0.91 1.01
H -2.40 1.24 -2.60
C -0.96 2.26 -1.25
H 0.95 1.24 1.07
C 0.43 0.28 1.02
C 2.49 -2.68 1.06
C 1.66 -1.86 1.89
H 3.81 -4.01 -0.22
C -0.95 0.27 0.42
C 1.06 -0.78 1.45
H 1.55 -2.16 2.92
C -0.93 0.78 -1.00
H -0.39 2.65 -2.07

Rotational constants (GHz): 4.424, 0.595, 0.561

## C#CC=C=CCCCl, C7H7Cl

15
C#CC=C=CCCCl C7H7Cl
H -1.27 -1.29 0.38
Cl 1.95 -2.33 1.85
C 0.30 -1.64 1.77
C 0.57 -0.73 -0.56
H -0.22 -2.65 -0.04
H -0.32 -2.26 2.41
C 0.07 0.32 -1.14
C -0.44 1.37 -1.74
C -0.51 3.78 -0.66
C -0.47 2.67 -1.14
H 1.62 -0.97 -0.70
C -0.23 -1.63 0.35
H 0.36 -0.64 2.18
H -0.87 1.27 -2.73
H -0.54 4.75 -0.23

Rotational constants (GHz): 4.183, 0.586, 0.558

## C#CC=C=CCCOC, C8H10O

19
C#CC=C=CCCOC C8H10O
H -1.49 -3.40 -1.61
H 0.80 3.68 1.37
C 0.55 -3.59 -0.94
C -1.13 -0.51 -0.08
H 0.38 2.52 -0.70
C 0.17 1.62 -0.11
H 1.48 2.20 2.07
H -1.51 -0.42 0.93
C 0.55 2.75 1.89
C -0.91 -1.70 -0.57
H 2.50 -4.72 -0.76
C -0.69 -2.90 -1.07
H -0.49 0.53 -1.83
C -0.85 0.76 -0.83
O -0.36 1.98 1.15
H 0.08 2.99 2.84
C 1.59 -4.20 -0.85
H 1.11 1.07 0.02
H -1.78 1.33 -0.93

Rotational constants (GHz): 3.560, 0.586, 0.539

## C#CC=C=CC[S@](C)=O, C7H8OS

17
C#CC=C=CC[S@](C)=O C7H8OS
C 1.30 1.55 0.34
C -1.75 -0.25 -2.21
C -1.80 -1.14 -1.09
H -2.68 -1.76 -0.97
C -1.74 0.49 -3.16
H 0.31 -0.98 2.78
O 2.83 -0.24 1.53
H 0.97 -1.98 0.52
H 1.20 0.86 -0.49
C 0.14 -1.30 0.66
C 0.20 -0.40 1.86
S 1.69 0.65 1.84
H 0.38 2.12 0.49
H 2.14 2.23 0.17
C -0.82 -1.23 -0.22
H -1.72 1.14 -4.00
H -0.67 0.24 1.94

Rotational constants (GHz): 2.780, 0.675, 0.593